Car of single atoms of C, H, N and O, C7H6N6O6, computed:

Start (Å):
C -4.47 0.02 -0.02
O -1.91 0.02 0.03
H -0.44 -0.02 0.11
C 0.86 -0.03 -0.03
N 2.17 0.13 0.07
O 3.49 0.02 -0.04
H 4.64 0.27 0.03
C 4.63 1.62 -0.08
N 3.38 1.86 -0.07
O 2.28 2.06 -0.09
H 1.65 3.28 0.01
C 0.56 3.59 -0.04
N -0.81 3.68 -0.05
O -2.01 3.34 0.00
H -2.62 2.27 0.04
C -3.71 1.87 0.05
N -4.62 1.36 -0.05
O -1.47 -1.33 -0.10
H -4.01 -1.41 0.07
C -3.40 -2.42 0.06
N -2.16 -2.56 0.03
O 3.96 -1.36 -0.03
H 1.45 -1.37 -0.00
C 2.02 -2.52 -0.02
N 3.39 -2.41 0.03

Relaxed: C2HNO2, 4 CHNO and CHN
Energy released: 709 kcal/mol, ±2%

Relaxed positions (Å):
C (-3.24, 1.12, -0.12); O (-2.17, 0.45, -0.23); H (-0.60, -1.27, -0.25); C (0.49, -1.23, -0.24); N (1.64, -1.04, -0.22); O (2.85, -0.86, -0.19); H (3.28, 0.90, -0.15); C (3.38, 1.99, -0.13); N (3.43, 3.14, -0.11); O (3.50, 4.36, -0.09); H (1.91, 5.19, -0.06); C (0.88, 5.55, -0.04); N (-0.23, 5.85, -0.04); O (-1.42, 6.17, -0.02); H (-2.32, 4.72, -0.09); C (-2.58, 3.64, -0.12); N (-2.72, 2.50, -0.14); O (-2.35, -0.93, -0.22); H (-3.27, -2.69, 0.33); C (-2.68, -3.58, 0.46); N (-1.99, -4.49, 0.61); O (3.50, -4.82, -0.01); H (0.10, -4.95, 0.47); C (1.16, -4.91, 0.33); N (2.31, -4.86, 0.17)

Heated to 2200 K, 1.5 ps at each temperature: 4 CHNO, CO2 and 2 CHN